## Conformers, calculated (isolated molecules, atoms numbered as in the SMILES, hydrogens last, machine-learned potential, ±0.004 eV)

### O=C(O)[C@H]1CCCCC[C@@H]1[N+](=O)[O-]

conformer: shape, relative energy (eV)
1: O1-C2-O3-H14 0°; O1-C2-C4-C5 -105°; C9-C10-N11-O12 65°, 0.000
2: O1-C2-O3-H14 -1°; O1-C2-C4-C5 -103°; C9-C10-N11-O12 -119°, 0.012
3: O1-C2-O3-H14 -1°; O1-C2-C4-C5 -95°; C9-C10-N11-O12 -95°, 0.033
4: O1-C2-O3-H14 0°; O1-C2-C4-C5 -7°; C9-C10-N11-O12 -156°, 0.106
5: O1-C2-O3-H14 2°; O1-C2-C4-C5 107°; C9-C10-N11-O12 -59°, 0.113

### O=C(O)[C@H]1CCCCC[C@H]2NCC[C@]21F

1: O1-C2-O3-H16 -1°; O1-C2-C4-C5 -149°, 0.000
2: O1-C2-O3-H16 178°; O1-C2-C4-C5 56°; hydrogen bond O3-H···N11 1.73 Å, 0.045
3: O1-C2-O3-H16 -5°; O1-C2-C4-C5 -23°, 0.114
4: O1-C2-O3-H16 2°; O1-C2-C4-C5 108°, 0.119
5: O1-C2-O3-H16 -2°; O1-C2-C4-C5 -57°, 0.151

### O=C(O)[C@H]1CCCCC[C@H]2NCC[C@@]21F

1: O1-C2-O3-H16 1°; O1-C2-C4-C5 139°, 0.000
2: O1-C2-O3-H16 -1°; O1-C2-C4-C5 -37°, 0.001
3: O1-C2-O3-H16 -1°; O1-C2-C4-C5 -45°, 0.034
4: O1-C2-O3-H16 0°; O1-C2-C4-C5 -52°, 0.039
5: O1-C2-O3-H16 174°; O1-C2-C4-C5 102°, 0.045